## Bonds broken and formed, computed (isolated molecules, 298.15 K, bond dissociation enthalpies in kJ/mol, ±2 kJ/mol)

CC(C)(C)c1ncccc1C(=O)c1ccccc1 + S (hydrogen sulfide) -> CC(C)(C)S + O=C(c1ccccc1)c1cccnc1; broken C-C in CC(C)(C)c1ncccc1C(=O)c1ccccc1 379.9, S-H in S (hydrogen sulfide) 380.5; formed C-S in CC(C)(C)S 305.4, C-H in O=C(c1ccccc1)c1cccnc1 445.9; ΔH 760.4 - 751.3 = 9.1 kJ/mol

C#CCC1NC1N + Cl (hydrogen chloride) -> C#CCl (chloroacetylene) + CC1NC1N; broken C-C in C#CCC1NC1N 513.6, Cl-H in Cl (hydrogen chloride) 431.1; formed C-Cl in C#CCl (chloroacetylene) 458.6, C-H in CC1NC1N 413.8; ΔH 944.7 - 872.4 = 72.3 kJ/mol